## Geometry, computed (isolated molecules, Å, at the energy minimum)

### CC(C)(C)c1cccc2c[nH]nc12, C11H14N2

27
CC(C)(C)c1cccc2c[nH]nc12
H -0.74 3.53 1.84
C -0.32 -1.35 0.52
H 0.34 4.43 -0.25
N -0.51 1.63 1.20
C -0.07 -2.71 -0.13
C 0.41 -1.32 1.87
H 0.06 -2.14 2.49
C 0.77 -0.39 -1.58
N -0.39 2.96 1.09
H -2.19 -2.03 1.37
C -1.83 -1.20 0.75
C 0.49 2.23 -0.77
H 0.99 -2.88 -0.30
C 0.17 -0.20 -0.35
H 1.45 2.79 -2.64
H -2.07 -0.27 1.26
C 1.23 0.68 -2.40
H -0.44 -3.49 0.53
H 0.91 -1.39 -1.95
C 0.03 1.16 0.06
H -2.37 -1.23 -0.20
C 1.10 1.99 -2.02
H 0.22 -0.38 2.39
H -0.59 -2.80 -1.09
C 0.19 3.38 -0.05
H 1.48 -1.43 1.72
H 1.69 0.44 -3.35

Rotational constants (GHz): 1.309, 0.728, 0.521

### CC(C)(C)c1cccc2ccc3ccncc3c12, C17H17N

35
CC(C)(C)c1cccc2ccc3ccncc3c12
H 2.42 1.36 -1.85
N 2.37 -0.50 2.40
H 2.30 0.67 -0.25
C 0.52 -2.33 1.36
C -3.16 0.47 -0.70
H -0.47 -4.26 1.29
H -0.14 1.20 -3.08
H 0.98 2.56 -2.89
C 1.76 0.82 -1.17
H -0.72 2.77 -2.49
C -1.70 -2.70 0.54
C 0.46 1.62 -1.02
H -4.11 0.88 -1.00
H 1.23 0.96 1.56
H -2.10 2.23 -1.25
H 3.38 -2.13 3.17
C 0.43 -0.96 1.01
H 1.56 -0.16 -1.61
H 1.48 3.49 -0.67
C -3.05 -0.84 -0.30
C -2.00 1.25 -0.82
C -1.81 -1.32 0.15
C -0.73 0.79 -0.47
H -3.90 -1.50 -0.30
H -2.57 -3.33 0.38
C -0.56 -3.21 1.04
H -0.21 3.50 -0.16
C 0.11 2.06 -2.45
H 1.01 2.69 0.82
C 2.52 -1.83 2.59
H 1.73 -3.80 2.37
C 1.36 -0.11 1.65
C 1.62 -2.75 2.12
C 0.70 2.89 -0.20
C -0.67 -0.47 0.21

Rotational constants (GHz): 0.619, 0.422, 0.279